Calculated positions (Å) and forces (kJ/mol/Å, ±0.9), distorted molecules. Atoms in the order of the SMILES, hydrogens last

CS/C=C/C(=O)CN(C)C

Energy above the relaxed shape: 683.6 kJ/mol

23
positions, forces
C -2.935 -3.515 -1.590 -101.9 -5.9 323.3
S -2.838 -1.845 -0.824 -124.8 -9.4 -22.0
C -1.207 -1.481 -1.106 82.3 337.3 204.9
C -0.601 -0.284 -0.638 275.3 -735.5 -397.9
C 0.949 -0.203 -0.829 -1249.4 1323.5 822.8
O 1.502 -0.973 -1.307 1041.8 -1263.1 -794.7
C 1.457 1.186 -0.283 -2128.4 431.1 -576.4
N 0.806 1.650 0.890 89.0 169.2 -61.6
C 1.344 3.036 0.999 -859.3 -146.5 417.4
C 1.234 0.874 2.042 -197.7 -342.9 -465.7
H -2.475 -3.467 -2.540 -34.2 -17.7 -123.4
H -4.078 -3.767 -1.435 246.7 7.3 -90.4
H -2.267 -4.130 -0.911 -109.6 22.0 -86.3
H -0.718 -2.337 -1.490 122.0 -23.9 -48.8
H -1.050 0.459 -0.221 -295.8 411.0 239.8
H 2.235 0.966 -0.199 2109.0 -387.4 193.2
H 1.047 1.967 -1.191 188.7 -208.9 216.7
H 2.290 3.231 1.047 557.8 41.5 92.7
H 0.610 3.291 1.916 255.5 46.5 -92.2
H 0.919 3.706 0.348 -100.3 93.5 -232.2
H 2.237 0.812 2.031 374.5 12.9 68.3
H 0.953 -0.214 1.699 -2.3 162.2 137.8
H 0.826 1.184 2.907 -138.6 82.8 274.8

C/N=C(\Cl)CCC(C)=O

Energy above the relaxed shape: 77.6 kJ/mol

19
positions, forces
C -0.661 2.016 1.787 -115.0 -27.4 -5.2
N -0.386 0.746 1.084 -162.9 304.3 -124.5
C 0.311 -0.130 1.550 115.0 -252.1 43.1
Cl 1.036 -0.070 3.142 33.4 -1.3 51.4
C 0.604 -1.421 0.815 205.1 229.6 -117.5
C -0.002 -1.460 -0.535 106.6 89.1 -224.3
C 0.622 -0.390 -1.507 50.6 -112.7 90.7
C -0.257 0.071 -2.603 -16.7 375.4 -59.4
O 1.783 -0.042 -1.382 -73.9 -6.2 0.9
H -1.590 2.500 1.308 134.6 -82.0 80.5
H 0.180 2.738 1.650 -51.6 -72.8 38.4
H -0.870 1.724 2.864 32.8 96.9 -108.0
H 0.310 -2.232 1.326 -119.2 -264.1 225.2
H 1.707 -1.527 0.746 -53.3 25.6 -7.4
H -1.050 -1.392 -0.581 -139.1 60.4 45.6
H 0.131 -2.393 -1.086 62.6 -31.4 31.4
H 0.304 0.821 -3.304 -80.3 -159.0 115.5
H -0.739 -0.691 -3.176 -22.1 -57.4 -17.2
H -1.067 0.737 -2.121 93.2 -114.7 -59.0